Conformers (calculated, gas phase, atoms numbered as in the SMILES, hydrogens last, from a machine-learned potential, ±0.1 kcal/mol)

**CN(CC(N)=O)c1ccccc1OC(=O)c1ncn[nH]1**

conformer,shape,energy above the lowest (kcal/mol)
1,C1-N2-C3-C4 -168°; N2-C3-C4-N5 32°; C3-C4-N5-H26 -8°; C1-N2-C7-C8 68°; C11-C12-O13-C14 -67°; hydrogen bond N20-H···O6 1.80 Å,0.00
2,C1-N2-C3-C4 -76°; N2-C3-C4-N5 -34°; C3-C4-N5-H26 -171°; C1-N2-C7-C8 -111°; C11-C12-O13-C14 -113°; hydrogen bond N5-H···O15 2.25 Å,0.85
3,C1-N2-C3-C4 -80°; N2-C3-C4-N5 174°; C3-C4-N5-H26 167°; C1-N2-C7-C8 -17°; C11-C12-O13-C14 103°,2.06
4,C1-N2-C3-C4 -79°; N2-C3-C4-N5 -21°; C3-C4-N5-H26 11°; C1-N2-C7-C8 -56°; C11-C12-O13-C14 -108°,2.13

**C=C[C@H](COC)O/C=C/S(C)(=O)=O**

conformer,shape,energy above the lowest (kcal/mol)
1,C1-C2-C3-C4 -109°; C2-C3-C4-O5 172°; C3-C4-O5-C6 175°; C2-C3-O7-C8 -78°; C3-O7-C8-C9 2°,0.00
2,C1-C2-C3-C4 125°; C2-C3-C4-O5 70°; C3-C4-O5-C6 -179°; C2-C3-O7-C8 -157°; C3-O7-C8-C9 0°,0.23
3,C1-C2-C3-C4 -113°; C2-C3-C4-O5 174°; C3-C4-O5-C6 176°; C2-C3-O7-C8 -143°; C3-O7-C8-C9 -9°,0.68
4,C1-C2-C3-C4 -125°; C2-C3-C4-O5 66°; C3-C4-O5-C6 180°; C2-C3-O7-C8 -69°; C3-O7-C8-C9 177°,0.91
5,C1-C2-C3-C4 126°; C2-C3-C4-O5 68°; C3-C4-O5-C6 85°; C2-C3-O7-C8 -157°; C3-O7-C8-C9 1°,1.64

**O[C@H](C#C[C@@H]1CCc2ccccc2C1)c1nnn[nH]1**

conformer,shape,energy above the lowest (kcal/mol)
1,H20-O1-C2-C3 -36°; O1-C2-C15-N16 -162°,0.00
2,H20-O1-C2-C3 -39°; O1-C2-C15-N16 -161°,0.34
3,H20-O1-C2-C3 -38°; O1-C2-C15-N16 -163°,0.34
4,H20-O1-C2-C3 -35°; O1-C2-C15-N16 -165°,0.36
5,H20-O1-C2-C3 166°; O1-C2-C15-N16 -49°,0.63

**CO[C@](O)(Cc1ccco1)c1ccc(F)cc1**

conformer,shape,energy above the lowest (kcal/mol)
1,C1-O2-C3-O4 -56°; O2-C3-O4-H21 -73°; O2-C3-C5-C6 57°; C3-C5-C6-C7 -116°; O2-C3-C11-C12 42°,0.00
2,C1-O2-C3-O4 -57°; O2-C3-O4-H21 -67°; O2-C3-C5-C6 69°; C3-C5-C6-C7 -48°; O2-C3-C11-C12 -140°,0.56
3,C1-O2-C3-O4 -57°; O2-C3-O4-H21 -77°; O2-C3-C5-C6 174°; C3-C5-C6-C7 93°; O2-C3-C11-C12 40°,0.70
4,C1-O2-C3-O4 60°; O2-C3-O4-H21 64°; O2-C3-C5-C6 -58°; C3-C5-C6-C7 -86°; O2-C3-C11-C12 -160°,1.35
5,C1-O2-C3-O4 -59°; O2-C3-O4-H21 -62°; O2-C3-C5-C6 -65°; C3-C5-C6-C7 78°; O2-C3-C11-C12 -143°,1.38

**O=CN(CCCO)COC(F)(F)F**

conformer,shape,energy above the lowest (kcal/mol)
1,O1-C2-N3-C4 -1°; C2-N3-C4-C5 93°; N3-C4-C5-C6 -62°; C4-C5-C6-O7 -59°; C5-C6-O7-H21 82°; hydrogen bond O7-H···O1 1.97 Å,0.00
2,O1-C2-N3-C4 6°; C2-N3-C4-C5 -96°; N3-C4-C5-C6 62°; C4-C5-C6-O7 58°; C5-C6-O7-H21 -81°; hydrogen bond O7-H···O1 1.97 Å,0.42
3,O1-C2-N3-C4 -1°; C2-N3-C4-C5 -93°; N3-C4-C5-C6 61°; C4-C5-C6-O7 60°; C5-C6-O7-H21 -81°; hydrogen bond O7-H···O1 1.98 Å,0.46
4,O1-C2-N3-C4 5°; C2-N3-C4-C5 -79°; N3-C4-C5-C6 -54°; C4-C5-C6-O7 -53°; C5-C6-O7-H21 -168°,2.79
5,O1-C2-N3-C4 175°; C2-N3-C4-C5 -102°; N3-C4-C5-C6 57°; C4-C5-C6-O7 56°; C5-C6-O7-H21 -180°,3.06

**C[S@](=O)[C@H]1C(=O)OC[C@H]1c1ccc(C#N)cc1**

conformer,shape,energy above the lowest (kcal/mol)
1,C1-S2-C4-C5 63°; C8-C9-C10-C11 42°,0.00
2,C1-S2-C4-C5 -50°; C8-C9-C10-C11 30°,3.18